Relaxed molecules: calculated positions (Å); atoms in the order of the SMILES, hydrogens last

atom x y z
N1 3.695 1.804 4.213
C2 2.843 1.610 3.453
C3 1.789 1.367 2.511
C4 0.546 0.912 2.959
C5 -0.471 0.684 2.046
C6 -0.261 0.907 0.684
C7 -1.371 0.636 -0.299
N8 -1.575 -0.794 -0.505
C9 -2.547 -1.432 0.197
O10 -3.320 -0.897 0.967
C11 -0.577 -1.536 -1.244
C12 -0.477 -1.096 -2.675
C13 0.784 -1.225 -3.402
O14 0.348 0.049 -2.920
C15 0.983 1.355 0.244
C16 2.009 1.589 1.151
H17 0.387 0.748 4.015
H18 -1.439 0.333 2.383
H19 -1.143 1.098 -1.258
H20 -2.313 1.029 0.074
H21 -2.576 -2.512 -0.013
H22 -0.851 -2.592 -1.209
H23 0.404 -1.424 -0.774
H24 -1.403 -1.098 -3.238
H25 0.769 -1.337 -4.477
H26 1.647 -1.630 -2.889
H27 1.146 1.514 -0.814
H28 2.975 1.938 0.816

Bonds of each atom but hydrogen, with their lengths:
N1: C2 1.158
C2: N1 1.158, C3 1.434
C3: C2 1.434, C4 1.397, C16 1.395
C4: C3 1.397, C5 1.386, H17 1.080
C5: C4 1.386, C6 1.396, H18 1.083
C6: C5 1.396, C7 1.507, C15 1.393
C7: C6 1.507, N8 1.459, H19 1.089, H20 1.087
N8: C7 1.459, C9 1.358, C11 1.447
C9: N8 1.358, O10 1.215, H21 1.101
O10: C9 1.215
C11: N8 1.447, C12 1.500, H22 1.092, H23 1.094
C12: C11 1.500, C13 1.461, O14 1.432, H24 1.084
C13: C12 1.461, O14 1.430, H25 1.081, H26 1.083
O14: C12 1.432, C13 1.430
C15: C6 1.393, C16 1.389, H27 1.082
C16: C3 1.395, C15 1.389, H28 1.080

Double bond: C9=O10
Triple bond: N1#C2
Aromatic bonds: C3:C4, C3:C16, C4:C5, C5:C6, C6:C15, C15:C16

SMILES: N#Cc1ccc(CN(C=O)C[C@@H]2CO2)cc1


atom x y z
O1 -1.857 0.792 -2.498
C2 -2.913 0.888 -1.928
O3 -4.055 0.364 -2.415
C4 -3.128 1.558 -0.596
C5 -3.249 0.531 0.504
C6 -2.205 -0.135 1.027
C7 -0.830 0.007 0.599
C8 0.177 -0.684 1.164
C9 1.584 -0.624 0.772
C10 2.545 -1.219 1.595
C11 3.896 -1.183 1.275
C12 4.293 -0.547 0.109
Cl13 5.972 -0.498 -0.308
C14 3.361 0.044 -0.737
C15 2.016 0.002 -0.405
H16 -3.819 -0.084 -3.238
H17 -2.282 2.219 -0.425
H18 -4.036 2.154 -0.645
H19 -4.244 0.320 0.870
H20 -2.397 -0.848 1.821
H21 -0.626 0.681 -0.223
H22 -0.053 -1.349 1.990
H23 2.228 -1.714 2.503
H24 4.631 -1.644 1.917
H25 3.691 0.523 -1.647
H26 1.297 0.446 -1.080

Bonds of each atom but hydrogen, with their lengths:
O1: C2 1.204
C2: O1 1.204, O3 1.348, C4 1.506
O3: C2 1.348, H16 0.966
C4: C2 1.506, C5 1.510, H17 1.087, H18 1.087
C5: C4 1.510, C6 1.344, H19 1.081
C6: C5 1.344, C7 1.447, H20 1.084
C7: C6 1.447, C8 1.346, H21 1.082
C8: C7 1.346, C9 1.462, H22 1.085
C9: C8 1.462, C10 1.398, C15 1.401
C10: C9 1.398, C11 1.389, H23 1.082
C11: C10 1.389, C12 1.386, H24 1.079
C12: C11 1.386, Cl13 1.731, C14 1.391
Cl13: C12 1.731
C14: C12 1.391, C15 1.386, H25 1.080
C15: C9 1.401, C14 1.386, H26 1.082

Double bonds: O1=C2, C5=C6, C7=C8
Aromatic bonds: C9:C10, C9:C15, C10:C11, C11:C12, C12:C14, C14:C15

SMILES: O=C(O)C/C=C\C=C\c1ccc(Cl)cc1


atom x y z
C1 1.991 1.246 0.447
S2 1.326 -0.097 -0.474
O3 1.782 -1.327 0.113
O4 1.567 0.142 -1.871
C5 -0.473 0.019 -0.190
C6 -1.174 0.261 -1.515
C7 -0.941 1.650 -2.051
O8 -0.496 2.555 -1.390
C9 -0.956 -1.235 0.520
C10 -0.453 -1.303 1.937
O11 -0.018 -0.371 2.563
O12 -0.592 -2.533 2.452
H13 3.066 1.206 0.291
H14 1.572 2.169 0.054
H15 1.738 1.096 1.493
H16 -0.607 0.883 0.459
H17 -0.872 -0.462 -2.274
H18 -2.256 0.151 -1.385
H19 -1.235 1.812 -3.100
H20 -2.047 -1.228 0.566
H21 -0.658 -2.142 -0.003
H22 -0.261 -2.492 3.358

Bonds of each atom but hydrogen, with their lengths:
C1: S2 1.759, H13 1.087, H14 1.087, H15 1.087
S2: C1 1.759, O3 1.437, O4 1.438, C5 1.825
O3: S2 1.437
O4: S2 1.438
C5: S2 1.825, C6 1.518, C9 1.520, H16 1.089
C6: C5 1.518, C7 1.507, H17 1.091, H18 1.095
C7: C6 1.507, O8 1.206, H19 1.101
O8: C7 1.206
C9: C5 1.520, C10 1.505, H20 1.092, H21 1.089
C10: C9 1.505, O11 1.204, O12 1.341
O11: C10 1.204
O12: C10 1.341, H22 0.965

Double bonds: S2=O3, S2=O4, C7=O8, C10=O11

SMILES: CS(=O)(=O)[C@@H](CC=O)CC(=O)O


atom x y z
C1 1.767 -0.035 -1.268
C2 0.503 0.403 -1.263
C3 -0.281 0.716 -2.497
N4 -0.183 0.700 -0.068
C5 -0.222 -0.203 0.837
C6 -0.865 0.067 2.111
C7 -0.939 -0.816 3.104
F8 -0.413 -2.043 2.999
H9 2.308 -0.194 -0.346
H10 2.288 -0.197 -2.199
H11 0.306 0.519 -3.391
H12 -0.582 1.763 -2.488
H13 -1.191 0.117 -2.532
H14 0.216 -1.189 0.678
H15 -1.308 1.040 2.261
H16 -1.407 -0.647 4.062

Bonds of each atom but hydrogen, with their lengths:
C1: C2 1.338, H9 1.081, H10 1.079
C2: C1 1.338, C3 1.495, N4 1.410
C3: C2 1.495, H11 1.087, H12 1.089, H13 1.090
N4: C2 1.410, C5 1.279
C5: N4 1.279, C6 1.452, H14 1.091
C6: C5 1.452, C7 1.331, H15 1.080
C7: C6 1.331, F8 1.339, H16 1.080
F8: C7 1.339

Double bonds: C1=C2, N4=C5, C6=C7

SMILES: C=C(C)/N=C/C=C\F